# Calculated enthalpies of homolysis (gas phase, 298.15 K, ±0.5 kcal/mol)

## N#CCC(=O)c1cccc([N+](=O)[O-])c1

bond,radicals formed,enthalpy of homolysis (kcal/mol)
C-H,N#CCC(=O)c1cc[c]c([N+](=O)[O-])c1 + hydrogen atom ([H]),116.0
C-H,N#CCC(=O)c1[c]c([N+](=O)[O-])ccc1 + hydrogen atom ([H]),114.7
C-H,N#CCC(=O)c1c[c]cc([N+](=O)[O-])c1 + hydrogen atom ([H]),113.9
C-H,N#CCC(=O)c1[c]ccc([N+](=O)[O-])c1 + hydrogen atom ([H]),112.9
C-C,[C]#N + [CH2]C(=O)c1cccc([N+](=O)[O-])c1,110.7
C-C,N#CC[C]=O + O=[N+]([O-])c1c[c]ccc1,98.7
C-H,N#C[CH]C(=O)c1cccc([N+](=O)[O-])c1 + hydrogen atom ([H]),90.3
C-C,[CH2]C#N + O=[C]c1cccc([N+](=O)[O-])c1,74.5
C-N,N#CCC(=O)c1c[c]ccc1 + O=[N+][O-],71.9

## CSc1coc(C(N)=O)n1

bond,radicals formed,enthalpy of homolysis (kcal/mol)
C-H,CSc1[c]oc(C(N)=O)n1 + hydrogen atom ([H]),122.5
N-H,CSc1coc(C([NH])=O)n1 + hydrogen atom ([H]),116.2
C-C,CSc1co[c]n1 + N[C]=O,106.6
C-N,CSc1coc([C]=O)n1 + amino radical ([NH2]),103.9
C-H,[CH2]Sc1coc(C(N)=O)n1 + hydrogen atom ([H]),95.5
C-S,C[S] + NC(=O)c1n[c]co1,92.5
C-S,methyl radical ([CH3]) + NC(=O)c1nc([S])co1,66.9

## CC(=S)OCc1ccc([N+](=O)[O-])cc1

bond,radicals formed,enthalpy of homolysis (kcal/mol)
C-H,CC(=S)OCc1c[c]c([N+](=O)[O-])cc1 + hydrogen atom ([H]),115.5
C-H,CC(=S)OCc1[c]cc([N+](=O)[O-])cc1 + hydrogen atom ([H]),113.8
C-C,[CH2]OC(C)=S + O=[N+]([O-])c1cc[c]cc1,101.8
C-O,C[C]=S + [O]Cc1ccc([N+](=O)[O-])cc1,94.8
C-H,[CH2]C(=S)OCc1ccc([N+](=O)[O-])cc1 + hydrogen atom ([H]),91.1
C-C,methyl radical ([CH3]) + O=[N+]([O-])c1ccc(CO[C]=S)cc1,90.6
C-H,CC(=S)O[CH]c1ccc([N+](=O)[O-])cc1 + hydrogen atom ([H]),85.0
C-N,CC(=S)OCc1cc[c]cc1 + O=[N+][O-],73.3
C-O,CC([O])=S + [CH2]c1ccc([N+](=O)[O-])cc1,50.1

## CC1CCNCCS1

bond,radicals formed,enthalpy of homolysis (kcal/mol)
C-H,[CH2]C1CCNCCS1 + hydrogen atom ([H]),101.0
C-H,CC1[CH]CNCCS1 + hydrogen atom ([H]),96.5
N-H,CC1CC[N]CCS1 + hydrogen atom ([H]),94.7
C-H,CC1CCNC[CH]S1 + hydrogen atom ([H]),92.5
C-H,C[C]1CCNCCS1 + hydrogen atom ([H]),92.3
C-H,CC1C[CH]NCCS1 + hydrogen atom ([H]),91.6
C-H,CC1CCN[CH]CS1 + hydrogen atom ([H]),89.8
C-C,methyl radical ([CH3]) + [CH]1CCNCCS1,82.4